Conformers of C=C[C@@]1(NN)CC[C@H](C)[C@@H]1C[C@H](O)OC(=O)c1ccc(SC)cc1, calculated (gas phase, atoms numbered as in the SMILES, hydrogens last, from a machine-learned potential, ±0.4 kJ/mol)

| conformer | shape | ΔE (kJ/mol) |
| --- | --- | --- |
| 1 | C1-C2-C3-N4 -106°; C2-C3-N4-N5 62°; C3-N4-N5-H29 -81°; C8-C10-C11-C12 85°; C10-C11-C12-O13 -63°; hydrogen bond O13-H···O16 2.11 Å | 0.0 |
| 2 | C1-C2-C3-N4 12°; C2-C3-N4-N5 76°; C3-N4-N5-H29 90°; C8-C10-C11-C12 86°; C10-C11-C12-O13 -63°; hydrogen bond O13-H···O16 2.10 Å | 0.7 |
| 3 | C1-C2-C3-N4 -27°; C2-C3-N4-N5 -58°; C3-N4-N5-H29 76°; C8-C10-C11-C12 -56°; C10-C11-C12-O13 -60° | 2.7 |
| 4 | C1-C2-C3-N4 13°; C2-C3-N4-N5 60°; C3-N4-N5-H29 89°; C8-C10-C11-C12 84°; C10-C11-C12-O13 -64° | 5.2 |
| 5 | C1-C2-C3-N4 -108°; C2-C3-N4-N5 175°; C3-N4-N5-H29 -85°; C8-C10-C11-C12 173°; C10-C11-C12-O13 -61°; hydrogen bond O13-H···O16 2.11 Å | 9.7 |